Bond dissociation enthalpies of CS(=O)(=O)C(N)C(=O)OCC1CC1, computed (isolated molecules, 298.15 K, some bonds left out, machine-learned potential, ±0.6 kcal/mol)

bond	radicals formed	bond dissociation enthalpy (kcal/mol)
C-S	C[S](=O)=O + N[CH]C(=O)OCC1CC1	52.0
C-C	CS(=O)(=O)[CH]N + O=[C]OCC1CC1	81.2
C-H	CS(=O)(=O)[C](N)C(=O)OCC1CC1 + hydrogen atom ([H])	81.4
C-N	CS(=O)(=O)[CH]C(=O)OCC1CC1 + amino radical ([NH2])	87.5
C-O	CS(=O)(=O)C(N)C([O])=O + [CH2]C1CC1	90.8
C-H	CS(=O)(=O)C(N)C(=O)O[CH]C1CC1 + hydrogen atom ([H])	98.0
C-C	[CH2]OC(=O)C(N)S(C)(=O)=O + [CH]1CC1	100.4
C-O	CS(=O)(=O)C(N)[C]=O + [O]CC1CC1	102.3
N-H	CS(=O)(=O)C([NH])C(=O)OCC1CC1 + hydrogen atom ([H])	103.8
C-H	[CH2]S(=O)(=O)C(N)C(=O)OCC1CC1 + hydrogen atom ([H])	104.7
C-H	CS(=O)(=O)C(N)C(=O)OC[C]1CC1 + hydrogen atom ([H])	107.8
C-H	CS(=O)(=O)C(N)C(=O)OCC1[CH]C1 + hydrogen atom ([H])	109.2